Electron affinities of radicals (calculated, gas phase, 298.15 K, ±0.5 kcal/mol)

radical: anion, electron affinity (kcal/mol)
N#CN1CCN([O])CC1: N#CN1CCN([O-])CC1, 27.4